## Conformers, calculated (gas phase, atoms numbered as in the SMILES, hydrogens last, from a machine-learned potential, ±0.1 kcal/mol)

### C=C/C=C(\C#N)C(=O)C#CC

conformer	shape	relative energy (kcal/mol)
1	C1-C2-C3-C4 -180°; C3-C4-C7-O8 0°	0.00
2	C1-C2-C3-C4 180°; C3-C4-C7-O8 0°	0.06
3	C1-C2-C3-C4 -180°; C3-C4-C7-O8 180°	0.64
4	C1-C2-C3-C4 -14°; C3-C4-C7-O8 -1°	3.58
5	C1-C2-C3-C4 11°; C3-C4-C7-O8 1°	3.65

### COC(=O)[C@@H]1Cc2ccsc2C[C@@H]1OC(F)(F)F

conformer	shape	relative energy (kcal/mol)
1	C1-O2-C3-O4 3°; O2-C3-C5-C6 -177°; C12-C13-O14-C15 104°; C13-O14-C15-F16 64°	0.00
2	C1-O2-C3-O4 -1°; O2-C3-C5-C6 0°; C12-C13-O14-C15 101°; C13-O14-C15-F16 64°	0.77
3	C1-O2-C3-O4 -1°; O2-C3-C5-C6 -74°; C12-C13-O14-C15 131°; C13-O14-C15-F16 -61°	1.66

### COC(=O)[C@@H]1Cc2ccsc2C[C@H]1OC(F)(F)F

conformer	shape	relative energy (kcal/mol)
1	C1-O2-C3-O4 1°; O2-C3-C5-C6 -113°; C12-C13-O14-C15 -95°; C13-O14-C15-F16 -62°	0.00
2	C1-O2-C3-O4 -1°; O2-C3-C5-C6 -44°; C12-C13-O14-C15 -106°; C13-O14-C15-F16 177°	0.05
3	C1-O2-C3-O4 -3°; O2-C3-C5-C6 73°; C12-C13-O14-C15 -95°; C13-O14-C15-F16 57°	0.36
4	C1-O2-C3-O4 0°; O2-C3-C5-C6 160°; C12-C13-O14-C15 -106°; C13-O14-C15-F16 177°	0.65